Computed enthalpies of isomers (gas phase, 298.15 K)

C21H29NOS (±1.4 kJ/mol):

| isomer | ΔH relative to the lowest isomer listed (kJ/mol) |
| --- | --- |
| CC(C)(C)[C@]1(C#C[C@H]2CC[C@H]3c4cc[nH]c4CC[C@H]3O2)CCSC1 | 18.4 |
| CC(C)(C)[C@]1(C#C[C@H]2CC[C@H]3c4cc[nH]c4CC[C@@H]3O2)CCSC1 | 8.4 |
| CC(C)(C)[C@]1(C#C[C@H]2CC[C@@H]3c4cc[nH]c4CC[C@H]3O2)CCSC1 | 0.0 |
| CC(C)(C)[C@]1(C#C[C@H]2CC[C@@H]3c4cc[nH]c4CC[C@@H]3O2)CCSC1 | 3.6 |

C9H12ClOP (±2 kJ/mol):

| isomer | ΔH relative to the lowest isomer listed (kJ/mol) |
| --- | --- |
| CP(C)(=O)c1cccc(CCl)c1 | 10.3 |
| CP(C)(=O)Cc1ccc(Cl)cc1 | 0.0 |
| CP(C)c1ccc(Cl)cc1CO | 168.8 |
| OCCC[P@H]c1ccc(Cl)cc1 | 198.8 |
| COc1ccc([P@H]CCCl)cc1 | 220.1 |

C8H18OSi (±1.9 kJ/mol):

| isomer | ΔH relative to the lowest isomer listed (kJ/mol) |
| --- | --- |
| C[Si](C)(C)[C@H]1CCCOC1 | 3.4 |
| C[C@H]1OCC[C@@H]1[Si](C)(C)C | 0.0 |
| C[C@H]1CCO[C@@H]1[Si](C)(C)C | 15.3 |

C10H17N3O2S (±1.1 kJ/mol):

| isomer | ΔH relative to the lowest isomer listed (kJ/mol) |
| --- | --- |
| CC(=O)NC[C@H]1N[C@@]2(C(N)=O)CC[C@H]2CS1 | 0.0 |
| CC(=O)NC[C@H]1N[C@@]2(C(N)=O)CC[C@@H]2CS1 | 35.3 |
| CC(=O)NC[C@H]1N[C@]2(C(N)=O)CC[C@@H]2CS1 | 4.2 |
| CC(=O)NC[C@H]1N[C@]2(C(N)=O)CC[C@H]2CS1 | 39.9 |